Calculated positions (Å), molecules relaxed and distorted. Atoms in the order of the SMILES, hydrogens last

**O=c1ccoc(CCO)c1**

0.696 eV higher:
atom x y z
O1 0.532 -2.023 2.777
C2 0.545 -1.616 1.625
C3 0.666 -2.622 0.479
C4 0.662 -1.985 -0.777
O5 0.569 -0.662 -1.054
C6 0.470 0.208 -0.012
C7 0.324 1.613 -0.487
C8 -1.086 1.875 -1.013
O9 -2.059 1.804 0.009
C10 0.448 -0.202 1.270
H11 0.736 -3.560 0.609
H12 0.744 -2.565 -1.682
H13 1.046 1.795 -1.284
H14 0.530 2.293 0.337
H15 -1.314 1.180 -1.825
H16 -1.142 2.887 -1.408
H17 -2.033 0.924 0.394
H18 0.371 0.530 2.060

Relaxed:
atom x y z
O1 0.532 -2.023 2.777
C2 0.545 -1.616 1.625
C3 0.657 -2.494 0.462
C4 0.662 -1.985 -0.777
O5 0.569 -0.662 -1.054
C6 0.470 0.208 -0.012
C7 0.324 1.613 -0.487
C8 -1.086 1.875 -1.013
O9 -2.059 1.804 0.009
C10 0.448 -0.202 1.270
H11 0.736 -3.560 0.609
H12 0.744 -2.565 -1.682
H13 1.046 1.795 -1.284
H14 0.530 2.293 0.337
H15 -1.314 1.180 -1.825
H16 -1.142 2.887 -1.408
H17 -2.033 0.924 0.394
H18 0.371 0.530 2.060

**CC(=O)CC(=O)/C=C/[C@@H](O)C=O**

Relaxed:
atom x y z
C1 0.371 1.567 -2.873
C2 -0.501 1.259 -1.689
O3 -0.651 2.028 -0.765
C4 -1.183 -0.102 -1.700
C5 -0.189 -1.179 -1.280
O6 0.388 -1.839 -2.124
C7 0.102 -1.373 0.153
C8 -0.371 -0.573 1.113
C9 -0.007 -0.720 2.561
O10 0.768 -1.847 2.821
C11 0.716 0.538 3.010
O12 1.797 0.475 3.541
H13 -0.264 1.723 -3.745
H14 1.015 0.716 -3.095
H15 0.959 2.459 -2.684
H16 -1.500 -0.352 -2.710
H17 -2.038 -0.068 -1.030
H18 0.773 -2.187 0.393
H19 -1.025 0.258 0.875
H20 -0.943 -0.754 3.140
H21 1.567 -1.526 3.262
H22 0.211 1.497 2.826

1.635 eV higher:
atom x y z
C1 0.341 1.589 -2.850
C2 -0.512 1.260 -1.623
O3 -0.655 1.996 -0.845
C4 -1.227 -0.109 -1.742
C5 -0.221 -1.180 -1.248
O6 0.355 -1.826 -2.085
C7 0.091 -1.410 0.166
C8 -0.348 -0.582 1.216
C9 0.015 -0.663 2.585
O10 0.734 -1.871 2.880
C11 0.720 0.526 2.997
O12 1.798 0.539 3.565
H13 -0.293 1.757 -3.751
H14 1.012 0.784 -3.116
H15 0.944 2.504 -2.692
H16 -1.473 -0.354 -2.752
H17 -2.071 -0.074 -1.017
H18 0.791 -2.233 0.345
H19 -1.092 0.198 0.877
H20 -0.943 -0.792 3.094
H21 1.570 -1.509 3.223
H22 0.234 1.536 2.847

**C#C/C=C/[C@@H]1C[C@H]1Br**

Relaxed:
atom x y z
C1 -2.964 0.185 2.494
C2 -1.970 -0.008 1.837
C3 -0.775 -0.240 1.096
C4 -0.736 -0.248 -0.243
C5 0.487 -0.449 -1.047
C6 1.869 -0.303 -0.463
C7 1.336 0.746 -1.380
Br8 2.068 0.919 -3.133
H9 -3.845 0.355 3.061
H10 0.125 -0.420 1.670
H11 -1.654 -0.084 -0.795
H12 0.400 -1.167 -1.851
H13 1.975 -0.035 0.578
H14 2.634 -0.957 -0.850
H15 1.051 1.703 -0.972

0.225 eV higher:
atom x y z
C1 -2.971 0.187 2.505
C2 -1.976 0.024 1.849
C3 -0.767 -0.256 1.100
C4 -0.736 -0.271 -0.242
C5 0.495 -0.430 -1.031
C6 1.867 -0.338 -0.480
C7 1.355 0.750 -1.386
Br8 2.083 0.901 -3.113
H9 -3.844 0.344 3.077
H10 0.097 -0.402 1.650
H11 -1.662 -0.050 -0.806
H12 0.384 -1.192 -1.853
H13 1.944 -0.055 0.579
H14 2.647 -0.956 -0.856
H15 1.043 1.746 -0.930

**C=CCCC(=O)/C=C(/O)[S@@](C)=O**

Relaxed:
atom x y z
C1 1.217 -3.560 -1.955
C2 1.217 -2.385 -1.327
C3 1.240 -1.062 -2.029
C4 -0.028 -0.252 -1.782
C5 -0.160 0.252 -0.364
O6 0.767 0.177 0.436
C7 -1.437 0.847 0.005
C8 -1.684 1.193 1.281
O9 -2.812 1.704 1.727
S10 -0.539 0.947 2.692
C11 0.479 2.404 2.391
O12 -1.463 1.353 3.806
H13 1.190 -4.491 -1.408
H14 1.246 -3.618 -3.036
H15 1.190 -2.354 -0.244
H16 1.355 -1.224 -3.101
H17 2.095 -0.480 -1.685
H18 -0.054 0.631 -2.429
H19 -0.918 -0.835 -2.029
H20 -2.213 0.979 -0.736
H21 -2.690 1.759 2.718
H22 -0.182 3.267 2.345
H23 1.142 2.482 3.249
H24 1.044 2.265 1.476

4.567 eV higher:
atom x y z
C1 1.170 -3.579 -1.899
C2 1.120 -2.513 -1.288
C3 1.290 -1.127 -1.923
C4 0.042 -0.302 -1.752
C5 -0.237 0.327 -0.359
O6 0.827 0.147 0.400
C7 -1.370 0.951 -0.026
C8 -1.704 1.240 1.317
O9 -2.877 1.725 1.663
S10 -0.463 1.028 2.769
C11 0.592 2.383 2.443
O12 -1.373 1.312 3.808
H13 1.093 -4.359 -1.402
H14 1.268 -3.476 -3.110
H15 1.192 -2.334 -0.233
H16 1.262 -1.328 -3.013
H17 2.119 -0.445 -1.684
H18 -0.194 0.596 -2.329
H19 -0.902 -0.723 -1.986
H20 -2.219 0.890 -0.772
H21 -2.676 1.738 2.730
H22 -0.285 3.277 2.343
H23 1.100 2.488 3.221
H24 1.061 2.178 1.557

**CP(C)[C@@H]1C=C1c1ccc(N)cc1**

Relaxed:
atom x y z
C1 -1.018 2.002 3.805
P2 -0.624 1.876 2.013
C3 -2.340 1.661 1.383
C4 -0.072 0.133 1.975
C5 1.401 -0.205 2.049
C6 0.848 -0.365 0.887
C7 0.873 -0.715 -0.508
C8 2.059 -1.105 -1.139
C9 2.071 -1.431 -2.483
C10 0.894 -1.376 -3.239
N11 0.899 -1.759 -4.578
C12 -0.293 -0.991 -2.612
C13 -0.300 -0.665 -1.266
H14 -1.540 2.937 4.003
H15 -1.642 1.170 4.139
H16 -0.092 2.002 4.380
H17 -2.321 1.491 0.308
H18 -2.911 2.570 1.568
H19 -2.846 0.823 1.869
H20 -0.782 -0.579 2.408
H21 2.256 -0.242 2.696
H22 2.976 -1.145 -0.566
H23 2.995 -1.736 -2.958
H24 0.152 -1.370 -5.127
H25 1.788 -1.665 -5.040
H26 -1.210 -0.950 -3.185
H27 -1.221 -0.366 -0.786

2.840 eV higher:
atom x y z
C1 -1.018 2.002 3.805
P2 -0.624 1.876 2.013
C3 -2.340 1.661 1.383
C4 -0.072 0.133 1.975
C5 1.401 -0.205 2.049
C6 0.848 -0.365 0.887
C7 0.873 -0.715 -0.508
C8 2.059 -1.105 -1.139
C9 1.795 -1.340 -2.341
C10 0.894 -1.376 -3.239
N11 0.899 -1.759 -4.578
C12 -0.293 -0.991 -2.612
C13 -0.300 -0.665 -1.266
H14 -1.540 2.937 4.003
H15 -1.642 1.170 4.139
H16 -0.092 2.002 4.380
H17 -2.321 1.491 0.308
H18 -2.911 2.570 1.568
H19 -2.846 0.823 1.869
H20 -0.782 -0.579 2.408
H21 2.256 -0.242 2.696
H22 2.976 -1.145 -0.566
H23 2.995 -1.736 -2.958
H24 0.152 -1.370 -5.127
H25 1.788 -1.665 -5.040
H26 -1.210 -0.950 -3.185
H27 -1.221 -0.366 -0.786

**CS(=O)(=O)c1ccnc(Cc2ccccc2)n1**

2.247 eV higher:
atom x y z
C1 3.059 0.649 1.263
S2 3.445 0.819 -0.461
O3 4.439 -0.214 -0.751
O4 3.640 2.215 -0.595
C5 1.982 0.427 -1.371
C6 1.962 -0.486 -2.339
C7 0.764 -0.774 -2.956
N8 -0.288 -0.263 -2.571
C9 -0.319 0.670 -1.426
C10 -1.636 1.145 -0.912
C11 -2.043 0.285 0.295
C12 -1.768 0.647 1.588
C13 -2.013 -0.203 2.681
C14 -2.689 -1.394 2.455
C15 -3.033 -1.736 1.110
C16 -2.696 -0.982 0.091
N17 0.868 0.962 -0.826
H18 3.855 0.976 1.794
H19 2.772 -0.408 1.491
H20 2.171 1.299 1.411
H21 2.916 -1.017 -2.762
H22 0.678 -1.327 -3.774
H23 -2.305 1.090 -1.614
H24 -1.441 2.105 -0.526
H25 -1.149 1.548 1.741
H26 -1.904 0.054 3.672
H27 -3.009 -2.007 3.295
H28 -3.435 -2.704 0.945
H29 -2.841 -1.283 -0.947

Relaxed:
atom x y z
C1 3.015 0.651 1.267
S2 3.453 0.815 -0.431
O3 4.427 -0.182 -0.767
O4 3.706 2.195 -0.707
C5 1.942 0.355 -1.270
C6 1.988 -0.508 -2.350
C7 0.764 -0.751 -2.960
N8 -0.377 -0.218 -2.522
C9 -0.297 0.581 -1.453
C10 -1.579 1.116 -0.882
C11 -2.008 0.256 0.284
C12 -1.719 0.637 1.592
C13 -2.070 -0.182 2.660
C14 -2.710 -1.394 2.428
C15 -2.999 -1.782 1.124
C16 -2.649 -0.961 0.058
N17 0.829 0.906 -0.808
H18 3.904 0.948 1.822
H19 2.762 -0.385 1.471
H20 2.183 1.315 1.474
H21 2.914 -0.952 -2.679
H22 0.691 -1.399 -3.823
H23 -2.338 1.108 -1.662
H24 -1.415 2.139 -0.548
H25 -1.219 1.581 1.773
H26 -1.846 0.128 3.672
H27 -2.983 -2.031 3.257
H28 -3.499 -2.721 0.936
H29 -2.869 -1.264 -0.957

**C=CC(C=C)[S@@](C)=O**

Relaxed:
atom x y z
C1 1.812 -0.367 1.846
C2 0.873 0.117 1.033
C3 0.590 -0.436 -0.321
C4 0.271 0.555 -1.393
C5 0.444 1.873 -1.291
S6 -0.779 -1.683 -0.212
C7 -2.079 -0.572 0.341
O8 -1.118 -2.056 -1.606
H9 1.965 0.043 2.833
H10 2.453 -1.183 1.540
H11 0.247 0.936 1.366
H12 1.415 -1.076 -0.645
H13 -0.125 0.123 -2.305
H14 0.853 2.332 -0.401
H15 0.198 2.524 -2.116
H16 -2.991 -1.163 0.331
H17 -1.867 -0.232 1.352
H18 -2.163 0.264 -0.352

9.407 eV higher:
atom x y z
C1 1.768 -0.401 1.854
C2 0.939 0.007 1.005
C3 0.565 -0.169 -0.356
C4 0.191 0.560 -1.653
C5 0.281 2.024 -1.161
S6 -0.679 -1.545 -0.367
C7 -1.896 -0.673 0.286
O8 -1.155 -1.990 -1.631
H9 1.942 0.016 2.808
H10 2.441 -1.325 1.562
H11 0.192 0.849 1.492
H12 1.371 -1.078 -0.618
H13 -0.019 0.050 -2.155
H14 0.770 2.315 -0.314
H15 0.273 2.564 -2.089
H16 -2.881 -1.155 0.255
H17 -1.833 -0.163 1.325
H18 -2.212 0.313 -0.246